# Proton affinities (calculated, isolated molecules, 298.15 K, ±0.5 kcal/mol)

## C=CN1CCC(S)CC1

| ion formed | atom | proton affinity (kcal/mol) |
| --- | --- | --- |
| C=C[NH+]1CCC(S)CC1 | N | 222.0 |
| C=CN1CCC([SH2+])CC1 | S | 192.0 |

## C=CN1CCC(c2ccccc2)CC1

| ion formed | atom | proton affinity (kcal/mol) |
| --- | --- | --- |
| C=C[NH+]1CCC(c2ccccc2)CC1 | N | 224.9 |

## CC(=O)C1CCN(C#N)CC1

| ion formed | atom | proton affinity (kcal/mol) |
| --- | --- | --- |
| CC(=O)C1CCN(C#[NH+])CC1 | N | 207.3 |
| CC(=O)C1CC[NH+](C#N)CC1 | N | 202.6 |
| CC(=[OH+])C1CCN(C#N)CC1 | O | 191.4 |

## CC(=O)C1CCN(C(=O)O)CC1

| ion formed | atom | proton affinity (kcal/mol) |
| --- | --- | --- |
| CC(=O)C1CCN(C(O)=[OH+])CC1 | O | 211.6 |
| CC(=[OH+])C1CCN(C(=O)O)CC1 | O | 198.1 |

## CC(=O)C1CCN(C(N)=O)CC1

| ion formed | atom | proton affinity (kcal/mol) |
| --- | --- | --- |
| CC(=O)C1CCN(C(N)=[OH+])CC1 | O | 220.2 |